**Conformers, calculated (isolated molecules, atoms numbered as in the SMILES, hydrogens last, from a machine-learned potential, ±0.4 kJ/mol)**

O=C[C@@H]1C[C@@H](C(F)(F)F)SCSC[C@H]1CO:

conformer  shape                                                                                                            relative energy (kJ/mol)
1          O1-C2-C3-C4 104°; C4-C5-C6-F7 68°; C13-C14-C15-O16 -59°; C14-C15-O16-H29 -80°                                    0.0
2          O1-C2-C3-C4 -144°; C4-C5-C6-F7 -175°; C13-C14-C15-O16 59°; C14-C15-O16-H29 76°; hydrogen bond O16-H···O1 2.03 Å  0.7
3          O1-C2-C3-C4 105°; C4-C5-C6-F7 64°; C13-C14-C15-O16 67°; C14-C15-O16-H29 -175°                                    2.3
4          O1-C2-C3-C4 86°; C4-C5-C6-F7 -175°; C13-C14-C15-O16 176°; C14-C15-O16-H29 63°                                    3.1
5          O1-C2-C3-C4 65°; C4-C5-C6-F7 63°; C13-C14-C15-O16 70°; C14-C15-O16-H29 173°                                      3.9

O=C[C@@H]1C[C@H](C(F)(F)F)SCSC[C@@H]1CO:

conformer  shape                                                                                                           relative energy (kJ/mol)
1          O1-C2-C3-C4 167°; C4-C5-C6-F7 56°; C13-C14-C15-O16 -51°; C14-C15-O16-H29 -36°; hydrogen bond O16-H···O1 1.89 Å  0.0
2          O1-C2-C3-C4 160°; C4-C5-C6-F7 -63°; C13-C14-C15-O16 174°; C14-C15-O16-H29 172°                                  2.5
3          O1-C2-C3-C4 -6°; C4-C5-C6-F7 -64°; C13-C14-C15-O16 56°; C14-C15-O16-H29 -99°                                    8.0
4          O1-C2-C3-C4 -40°; C4-C5-C6-F7 176°; C13-C14-C15-O16 -66°; C14-C15-O16-H29 -178°                                 13.1

O=C[C@@H]1C[C@H](C(F)(F)F)SCSC[C@H]1CO:

conformer  shape                                                                                                             relative energy (kJ/mol)
1          O1-C2-C3-C4 3°; C4-C5-C6-F7 174°; C13-C14-C15-O16 82°; C14-C15-O16-H29 -51°                                       0.0
2          O1-C2-C3-C4 5°; C4-C5-C6-F7 -64°; C13-C14-C15-O16 -56°; C14-C15-O16-H29 -179°                                     3.5
3          O1-C2-C3-C4 119°; C4-C5-C6-F7 175°; C13-C14-C15-O16 -62°; C14-C15-O16-H29 -78°                                    5.2
4          O1-C2-C3-C4 131°; C4-C5-C6-F7 175°; C13-C14-C15-O16 -129°; C14-C15-O16-H29 -62°; hydrogen bond O16-H···O1 1.99 Å  7.4
5          O1-C2-C3-C4 -142°; C4-C5-C6-F7 -64°; C13-C14-C15-O16 69°; C14-C15-O16-H29 81°; hydrogen bond O16-H···O1 2.15 Å    7.6

O=C[C@@H]1C[C@@H](C(F)F)C[C@H]2CC[C@@]21[N+](=O)[O-]:

conformer  shape                                                                                                                                                         relative energy (kJ/mol)
1          O1-C2-C3-C4 122°; C4-C5-C6-F7 59°; C12-C13-N14-O15 -92°; C2 on C3 axial; C6 on C5 equatorial; C11 on C10 equatorial; C12 on C13 equatorial; N14 on C13 axial  0.0
2          O1-C2-C3-C4 123°; C4-C5-C6-F7 66°; C12-C13-N14-O15 82°; C2 on C3 axial; C6 on C5 equatorial; C11 on C10 equatorial; C12 on C13 equatorial; N14 on C13 axial   2.3
3          O1-C2-C3-C4 11°; C4-C5-C6-F7 -61°; C12-C13-N14-O15 84°                                                                                                        19.0
4          O1-C2-C3-C4 131°; C4-C5-C6-F7 -53°; C12-C13-N14-O15 82°                                                                                                       25.6

O=C[C@@H]1C[C@@H](C(F)F)CCCS1:

conformer  shape                               relative energy (kJ/mol)
1          O1-C2-C3-C4 10°; C4-C5-C6-F7 -176°  0.0
2          O1-C2-C3-C4 15°; C4-C5-C6-F7 -57°   3.9
3          O1-C2-C3-C4 6°; C4-C5-C6-F7 -171°   4.7
4          O1-C2-C3-C4 5°; C4-C5-C6-F7 65°     7.6
5          O1-C2-C3-C4 -4°; C4-C5-C6-F7 62°    10.7

O=C[C@@H]1C[C@H](C(F)F)CCCS1:

conformer  shape                               relative energy (kJ/mol)
1          O1-C2-C3-C4 3°; C4-C5-C6-F7 176°    0.0
2          O1-C2-C3-C4 3°; C4-C5-C6-F7 170°    3.8
3          O1-C2-C3-C4 -98°; C4-C5-C6-F7 175°  5.3
4          O1-C2-C3-C4 -11°; C4-C5-C6-F7 171°  7.5
5          O1-C2-C3-C4 -3°; C4-C5-C6-F7 -180°  9.9